Conformers of C=C(C)[C@H](Br)CCF (calculated, gas phase, atoms numbered as in the SMILES, hydrogens last, ±0.4 kJ/mol)

| conformer | shape | relative energy (kJ/mol) |
| --- | --- | --- |
| 1 | C1-C2-C4-Br5 -112°; C2-C4-C6-C7 -171°; C4-C6-C7-F8 61° | 0.00 |
| 2 | C1-C2-C4-Br5 -114°; C2-C4-C6-C7 -62°; C4-C6-C7-F8 -62° | 1.27 |
| 3 | C1-C2-C4-Br5 109°; C2-C4-C6-C7 -172°; C4-C6-C7-F8 60° | 2.17 |
| 4 | C1-C2-C4-Br5 -111°; C2-C4-C6-C7 -61°; C4-C6-C7-F8 -177° | 5.22 |
| 5 | C1-C2-C4-Br5 103°; C2-C4-C6-C7 -68°; C4-C6-C7-F8 -61° | 6.20 |